## Conformers, computed (gas phase, atoms numbered as in the SMILES, hydrogens last, ±0.4 kJ/mol)

### C=C[C@@H](OC/C=C\C(C)(C)C)[C@@H]1CO1

conformer,shape,ΔE (kJ/mol)
1,C1-C2-C3-O4 133°; C2-C3-O4-C5 -150°; C3-O4-C5-C6 68°; O4-C5-C6-C7 -134°; C6-C7-C8-C9 -58°,0.00
2,C1-C2-C3-O4 -7°; C2-C3-O4-C5 -84°; C3-O4-C5-C6 -74°; O4-C5-C6-C7 116°; C6-C7-C8-C9 5°,1.80
3,C1-C2-C3-O4 132°; C2-C3-O4-C5 -150°; C3-O4-C5-C6 172°; O4-C5-C6-C7 119°; C6-C7-C8-C9 64°,2.20
4,C1-C2-C3-O4 0°; C2-C3-O4-C5 -171°; C3-O4-C5-C6 61°; O4-C5-C6-C7 60°; C6-C7-C8-C9 27°,2.59
5,C1-C2-C3-O4 126°; C2-C3-O4-C5 -70°; C3-O4-C5-C6 177°; O4-C5-C6-C7 -143°; C6-C7-C8-C9 -173°,4.04

### C=C[C@@H](OC/C=C\C(C)(C)C)[C@H]1CO1

conformer,shape,ΔE (kJ/mol)
1,C1-C2-C3-O4 -3°; C2-C3-O4-C5 -169°; C3-O4-C5-C6 179°; O4-C5-C6-C7 145°; C6-C7-C8-C9 172°,0.00
2,C1-C2-C3-O4 130°; C2-C3-O4-C5 -152°; C3-O4-C5-C6 76°; O4-C5-C6-C7 -136°; C6-C7-C8-C9 67°,0.48
3,C1-C2-C3-O4 129°; C2-C3-O4-C5 -170°; C3-O4-C5-C6 -180°; O4-C5-C6-C7 141°; C6-C7-C8-C9 174°,2.57
4,C1-C2-C3-O4 2°; C2-C3-O4-C5 -163°; C3-O4-C5-C6 -178°; O4-C5-C6-C7 -104°; C6-C7-C8-C9 55°,3.09

### C=C[C@@H](OC/C=C/C(C)(C)C)[S@@](C)=O

conformer,shape,ΔE (kJ/mol)
1,C1-C2-C3-O4 160°; C2-C3-O4-C5 -150°; C3-O4-C5-C6 77°; O4-C5-C6-C7 7°; C6-C7-C8-C9 -1°,0.00
2,C1-C2-C3-O4 -2°; C2-C3-O4-C5 -92°; C3-O4-C5-C6 175°; O4-C5-C6-C7 -124°; C6-C7-C8-C9 -3°,0.04
3,C1-C2-C3-O4 131°; C2-C3-O4-C5 -150°; C3-O4-C5-C6 76°; O4-C5-C6-C7 8°; C6-C7-C8-C9 121°,1.16
4,C1-C2-C3-O4 4°; C2-C3-O4-C5 -116°; C3-O4-C5-C6 178°; O4-C5-C6-C7 -2°; C6-C7-C8-C9 -123°,2.44
5,C1-C2-C3-O4 -19°; C2-C3-O4-C5 -85°; C3-O4-C5-C6 -78°; O4-C5-C6-C7 -11°; C6-C7-C8-C9 1°,2.85

### C=C[C@@H](OC/C=C\C(C)(C)C)[S@@](C)=O

conformer,shape,ΔE (kJ/mol)
1,C1-C2-C3-O4 5°; C2-C3-O4-C5 -153°; C3-O4-C5-C6 70°; O4-C5-C6-C7 -117°; C6-C7-C8-C9 116°,0.00
2,C1-C2-C3-O4 4°; C2-C3-O4-C5 -120°; C3-O4-C5-C6 -68°; O4-C5-C6-C7 119°; C6-C7-C8-C9 2°,4.22
3,C1-C2-C3-O4 5°; C2-C3-O4-C5 -150°; C3-O4-C5-C6 171°; O4-C5-C6-C7 81°; C6-C7-C8-C9 20°,5.18